## Enthalpies of isomers, computed (isolated molecules, 298.15 K)

### C6H6N2O4 (±0.9 kJ/mol)

isomer	ΔH relative to the lowest isomer listed (kJ/mol)
O=[N+]([O-])[C@@H]1C=C[C@@H]([N+](=O)[O-])C=C1	0.0
O=[N+]([O-])[C@@H]1C=C[C@H]([N+](=O)[O-])C=C1	6.1

### C12H13F3N4O5 (±1.4 kJ/mol)

isomer	ΔH relative to the lowest isomer listed (kJ/mol)
CC(C)(CC(=O)O)Oc1nc(C(F)(F)F)nc(/C=N\O)c1/C=N/O	0.0
CC(C)(CC(=O)O)Oc1nc(C(F)(F)F)nc(/C=N/O)c1/C=N/O	2.0
CC(C)(CC(=O)O)Oc1nc(C(F)(F)F)nc(/C=N/O)c1/C=N\O	6.3
CC(C)(CC(=O)O)Oc1nc(C(F)(F)F)nc(/C=N\O)c1/C=N\O	7.8

### C18H19N3O3 (±1.4 kJ/mol)

isomer	ΔH relative to the lowest isomer listed (kJ/mol)
C#CCC(=O)[C@]12CC[C@H]1[C@@H](C=C)[C@H](C(=O)Nc1ncccn1)OC2	0.0
C#CCC(=O)[C@]12CC[C@H]1[C@H](C=C)[C@H](C(=O)Nc1ncccn1)OC2	8.0
C#CCC(=O)[C@]12CC[C@H]1[C@@H](C=C)[C@@H](C(=O)Nc1ncccn1)OC2	10.9
C#CCC(=O)[C@]12CC[C@@H]1[C@H](C=C)[C@H](C(=O)Nc1ncccn1)OC2	56.7

### C11H13BO2 (±1 kJ/mol)

isomer	ΔH relative to the lowest isomer listed (kJ/mol)
C=C(/C=C/B(O)O)Cc1ccccc1	0.0
C=C(/C=C\B(O)O)Cc1ccccc1	11.6

### C11H12F2O (±1 kJ/mol)

isomer	ΔH relative to the lowest isomer listed (kJ/mol)
Cc1ccc(/C=C/[C@H](O)C(F)F)cc1	0.0
Cc1ccc(/C=C\[C@H](O)C(F)F)cc1	9.6

### C9H12N2OS (±2 kJ/mol)

isomer	ΔH relative to the lowest isomer listed (kJ/mol)
CC(=O)N[C@H]1CCCc2scnc21	0.0
O=C(N[C@H]1CCSC1)c1ccc[nH]1	20.4
O=C(c1csnn1)C1CCCCC1	138.1
C=Cc1cc(NN)cc(S)c1OC	263.7
C#Cc1nc(N(O)C(C)(C)C)cs1	396.0

### C15H17N3O2S (±1.3 kJ/mol)

isomer	ΔH relative to the lowest isomer listed (kJ/mol)
O=S(=O)(c1cnc2ccccc2n1)[C@]12CCC[C@H]1NCC2	0.0
O=S(=O)(c1cnc2ccccc2n1)[C@]12CCC[C@@H]1NCC2	61.9

### C15H20N2O4S (±1.3 kJ/mol)

isomer	ΔH relative to the lowest isomer listed (kJ/mol)
NC[C@H]1[C@H]2O[C@H](O)C[C@H]2[C@H]1Sc1cc(CCO)c(C=O)cn1	0.0
NC[C@H]1[C@H]2O[C@@H](O)C[C@H]2[C@H]1Sc1cc(CCO)c(C=O)cn1	10.4
NC[C@H]1[C@H]2O[C@@H](O)C[C@@H]2[C@H]1Sc1cc(CCO)c(C=O)cn1	115.1
NC[C@H]1[C@@H]2O[C@H](O)C[C@H]2[C@H]1Sc1cc(CCO)c(C=O)cn1	118.7